Calculated enthalpies of isomers (gas phase, 298.15 K):

**C12H16ClNOSi (±0.3 kcal/mol)**

{"isomer": "C[Si](C)(C)[C@@H]1C(=O)N[C@H]1c1ccc(Cl)cc1", "delta_h_relative_to_the_lowest_isomer_listed_kcal_per_mol": 0.0}
{"isomer": "C[Si](C)(C)[C@@H]1C(=O)N[C@@H]1c1ccc(Cl)cc1", "delta_h_relative_to_the_lowest_isomer_listed_kcal_per_mol": 0.9}

**C14H25N3O2S (±0.9 kcal/mol)**

{"isomer": "CN(C)C[C@@H]1CC[C@H](CCO)O[C@@H]1NCc1nccs1", "delta_h_relative_to_the_lowest_isomer_listed_kcal_per_mol": 0.0}
{"isomer": "CO[C@@]12SCCC[C@@H]1CNC[C@@H]2/N=N/C1CCOCC1", "delta_h_relative_to_the_lowest_isomer_listed_kcal_per_mol": 25.6}

**C8H10O2 (±0.2 kcal/mol)**

{"isomer": "O=C(O)/C=C/C=C/C1CC1", "delta_h_relative_to_the_lowest_isomer_listed_kcal_per_mol": 0.0}
{"isomer": "O=C(O)/C=C\\C=C\\C1CC1", "delta_h_relative_to_the_lowest_isomer_listed_kcal_per_mol": 1.2}
{"isomer": "O=C(O)/C=C/C=C\\C1CC1", "delta_h_relative_to_the_lowest_isomer_listed_kcal_per_mol": 1.8}
{"isomer": "O=C(O)/C=C\\C=C/C1CC1", "delta_h_relative_to_the_lowest_isomer_listed_kcal_per_mol": 3.7}

**C3H7NO2Si (±0.17 kcal/mol)**

{"isomer": "O=[N+]([O-])C/C=C/[SiH3]", "delta_h_relative_to_the_lowest_isomer_listed_kcal_per_mol": 0.0}
{"isomer": "O=[N+]([O-])C/C=C\\[SiH3]", "delta_h_relative_to_the_lowest_isomer_listed_kcal_per_mol": 1.6}

**C5H8BNO6 (±0.2 kcal/mol)**

{"isomer": "COC(=O)/C=N/OC(=O)CB(O)O", "delta_h_relative_to_the_lowest_isomer_listed_kcal_per_mol": 0.0}
{"isomer": "COC(=O)/C=N\\OC(=O)CB(O)O", "delta_h_relative_to_the_lowest_isomer_listed_kcal_per_mol": 2.2}

**C8H12O4S (±0.2 kcal/mol)**

{"isomer": "C=C(C)COC(=O)/C=C/S(C)(=O)=O", "delta_h_relative_to_the_lowest_isomer_listed_kcal_per_mol": 0.0}
{"isomer": "C=C(C)COC(=O)/C=C\\S(C)(=O)=O", "delta_h_relative_to_the_lowest_isomer_listed_kcal_per_mol": 3.3}

**C6H8N2O3S (±0.5 kcal/mol)**

{"isomer": "CS(=O)(=O)c1cnc(CO)nc1", "delta_h_relative_to_the_lowest_isomer_listed_kcal_per_mol": 0.0}
{"isomer": "COc1cncc(S(C)(=O)=O)n1", "delta_h_relative_to_the_lowest_isomer_listed_kcal_per_mol": 7.0}
{"isomer": "COc1cnc(S(C)(=O)=O)nc1", "delta_h_relative_to_the_lowest_isomer_listed_kcal_per_mol": 14.1}

**C10H14F3N5O4S2 (±0.3 kcal/mol)**

{"isomer": "NS(=O)(=O)c1nc(S(=O)(=O)[C@@H]2C[C@@H]3CC[C@@H]3CN2)nn1C(F)(F)F", "delta_h_relative_to_the_lowest_isomer_listed_kcal_per_mol": 0.0}
{"isomer": "NS(=O)(=O)c1nc(S(=O)(=O)[C@@H]2C[C@H]3CC[C@H]3CN2)nn1C(F)(F)F", "delta_h_relative_to_the_lowest_isomer_listed_kcal_per_mol": 1.2}
{"isomer": "NS(=O)(=O)c1nc(S(=O)(=O)[C@@H]2C[C@@H]3CC[C@H]3CN2)nn1C(F)(F)F", "delta_h_relative_to_the_lowest_isomer_listed_kcal_per_mol": 6.2}
{"isomer": "NS(=O)(=O)c1nc(S(=O)(=O)[C@@H]2C[C@H]3CC[C@@H]3CN2)nn1C(F)(F)F", "delta_h_relative_to_the_lowest_isomer_listed_kcal_per_mol": 6.7}